**Bond strengths (computed, gas phase, 298.15 K, some bonds left out, ±1.9 kJ/mol)**

N=C(O)CB(O)O:

bond: radicals formed; bond dissociation enthalpy (kJ/mol)
C-H: N=C(O)[CH]B(O)O + [H] (hydrogen atom); 378.6
C-C: N=[C]O + [CH2]B(O)O; 395.4
N-H: [N]=C(O)CB(O)O + [H] (hydrogen atom); 414.4
O-H: N=C([O])CB(O)O + [H] (hydrogen atom); 417.0
C-B: [CH2]C(=N)O + O[B]O; 421.0
C-O: N=[C]CB(O)O + [OH] (hydroxyl radical); 443.6
O-H: N=C(O)CB([O])O + [H] (hydrogen atom); 486.0
B-O: N=C(O)C[B]O + [OH] (hydroxyl radical); 630.5

COC1CC(N(C)C)C1:

C-N: C[N]C1CC(OC)C1 + [CH3] (methyl radical); 330.7
C-O: [CH3] (methyl radical) + CN(C)C1CC([O])C1; 344.3
C-N: COC1C[CH]C1 + C[N]C; 345.9
C-O: C[O] (methoxy radical) + CN(C)C1C[CH]C1; 372.1
C-H: COC1C[C](N(C)C)C1 + [H] (hydrogen atom); 387.4
C-H: [CH2]N(C)C1CC(OC)C1 + [H] (hydrogen atom); 388.6
C-H: CO[C]1CC(N(C)C)C1 + [H] (hydrogen atom); 401.5
C-H: [CH2]OC1CC(N(C)C)C1 + [H] (hydrogen atom); 402.6
C-H: COC1[CH]C(N(C)C)C1 + [H] (hydrogen atom); 432.0

CN=C(CCl)OC:

C-O: CN=C([O])CCl + [CH3] (methyl radical); 301.4
C-Cl: [CH2]C(=NC)OC + [Cl] (chlorine atom); 311.2
C-N: [CH3] (methyl radical) + COC(=[N])CCl; 333.0
C-H: [CH2]N=C(CCl)OC + [H] (hydrogen atom); 370.0
C-C: CN=[C]OC + [CH2]Cl; 372.1
C-H: CN=C([CH]Cl)OC + [H] (hydrogen atom); 378.8
C-O: CN=[C]CCl + C[O] (methoxy radical); 392.1
C-H: [CH2]OC(CCl)=NC + [H] (hydrogen atom); 413.8

NC(=O)c1ncsn1:

C-C: N[C]=O + [c]1ncsn1; 421.1
C-N: [NH2] (amino radical) + O=[C]c1ncsn1; 431.9
C-H: NC(=O)c1n[c]sn1 + [H] (hydrogen atom); 472.7
N-H: [NH]C(=O)c1ncsn1 + [H] (hydrogen atom); 485.3

CC(N)(O)S(C)(=O)=O:

C-S: C[C](N)O + C[S](=O)=O; 285.4
C-C: [CH3] (methyl radical) + CS(=O)(=O)[C](N)O; 348.8
C-N: C[C](O)S(C)(=O)=O + [NH2] (amino radical); 358.4
C-O: C[C](N)S(C)(=O)=O + [OH] (hydroxyl radical); 378.6
C-H: [CH2]C(N)(O)S(C)(=O)=O + [H] (hydrogen atom); 429.4
N-H: CC([NH])(O)S(C)(=O)=O + [H] (hydrogen atom); 430.0
C-H: [CH2]S(=O)(=O)C(C)(N)O + [H] (hydrogen atom); 434.2

C=CCC=NCOC:

C-N: C=CCC=[N] + [CH2]OC; 310.2
C-C: [CH2]C=C (allyl radical) + [CH]=NCOC; 317.3
C-O: [CH2]N=CCC=C + C[O] (methoxy radical); 319.1
C-H: C=C[CH]C=NCOC + [H] (hydrogen atom); 323.1
C-H: C=CCC=N[CH]OC + [H] (hydrogen atom); 338.7
C-O: C=CCC=NC[O] + [CH3] (methyl radical); 344.8
C-C: [CH]=C (vinyl radical) + [CH2]C=NCOC; 372.7
C-H: [CH2]OCN=CCC=C + [H] (hydrogen atom); 404.0
C-H: C=CC[C]=NCOC + [H] (hydrogen atom); 409.8
C-H: C=[C]CC=NCOC + [H] (hydrogen atom); 453.6
C-H: [CH]=CCC=NCOC + [H] (hydrogen atom); 465.4

C=CCCC(C=C)CN:

C-C: C=C[CH]CCC=C + [CH2]N; 285.9
C-C: [CH2]C=C (allyl radical) + [CH2]C(C=C)CN; 313.7
C-C: [CH2]CC=C + C=C[CH]CN; 317.9
C-H: C=CCC[C](C=C)CN + [H] (hydrogen atom); 352.4
C-H: C=C[CH]CC(C=C)CN + [H] (hydrogen atom); 357.8
C-N: [CH2]C(C=C)CCC=C + [NH2] (amino radical); 362.9
C-H: C=CCCC([CH]N)C=C + [H] (hydrogen atom); 390.2
C-H: C=CC[CH]C(C=C)CN + [H] (hydrogen atom); 416.1
C-C: [CH]=C (vinyl radical) + [CH2]CC(C=C)CN; 419.4
C-C: C=CCC[CH]CN + [CH]=C (vinyl radical); 420.2
N-H: C=CCCC(C=C)C[NH] + [H] (hydrogen atom); 421.1
C-H: C=[C]C(CN)CCC=C + [H] (hydrogen atom); 448.5
C-H: C=[C]CCC(C=C)CN + [H] (hydrogen atom); 450.2
C-H: [CH]=CCCC(C=C)CN + [H] (hydrogen atom); 465.2
C-H: [CH]=CC(CN)CCC=C + [H] (hydrogen atom); 468.3

CC(C)(C)CC#CCN:

C-N: [CH2]C#CCC(C)(C)C + [NH2] (amino radical); 306.9
C-C: C[C](C)C (tert-butyl radical) + [CH2]C#CCN; 320.4
C-H: CC(C)(C)CC#C[CH]N + [H] (hydrogen atom); 342.3
C-C: [CH3] (methyl radical) + C[C](C)CC#CCN; 371.7
C-H: CC(C)(C)[CH]C#CCN + [H] (hydrogen atom); 375.1
N-H: CC(C)(C)CC#CC[NH] + [H] (hydrogen atom); 422.5
C-H: [CH2]C(C)(C)CC#CCN + [H] (hydrogen atom); 429.3
C-C: [C]#CCC(C)(C)C + [CH2]N; 486.3
C-C: [CH2]C(C)(C)C + [C]#CCN; 525.4